**Computed torsional profiles (gas phase, the rest relaxed at each angle, atoms numbered as in the SMILES, hydrogens last, ±0.4 kJ/mol)**

O=C1NC(=O)[C@@H](C2CC2)N1

C4-C6-C7-C8 angle (degrees): energy (kJ/mol)
- 0: 9
- 15: 13
- 30: 13
- 45: 9
- 60: 3
- 75: 0
- 90: 1
- 105: 5
- 120: 11
- 135: 16
- 150: 16
- 165: 10
- 180: 4
- 195: 0
- 210: 0
- 225: 4
- 240: 10
- 255: 15
- 270: 15
- 285: 10
- 300: 5
- 315: 2
- 330: 2
- 345: 5

N#C/C=C/c1ccccc1

C3-C4-C5-C6 angle (degrees): energy (kJ/mol)
- 0: 0
- 15: 0
- 30: 2
- 45: 5
- 60: 10
- 75: 15
- 90: 17
- 105: 15
- 120: 10
- 135: 5
- 150: 2
- 165: 0
- 180: 0
- 195: 0
- 210: 2
- 225: 5
- 240: 10
- 255: 15
- 270: 17
- 285: 15
- 300: 10
- 315: 5
- 330: 2
- 345: 0

CSCP

C1-S2-C3-P4 angle (degrees): energy (kJ/mol)
- 0: 16
- 15: 14
- 30: 10
- 45: 5
- 60: 1
- 75: 0
- 90: 3
- 105: 6
- 120: 8
- 135: 7
- 150: 6
- 165: 4
- 180: 4
- 195: 4
- 210: 6
- 225: 7
- 240: 8
- 255: 6
- 270: 3
- 285: 0
- 300: 1
- 315: 5
- 330: 10
- 345: 14

CS(=O)(=O)C1CCCC1

C1-S2-C5-C6 angle (degrees): energy (kJ/mol)
- 0: 23
- 15: 20
- 30: 15
- 45: 7
- 60: 2
- 75: 1
- 90: 6
- 105: 12
- 120: 16
- 135: 14
- 150: 9
- 165: 3
- 180: 0
- 195: 3
- 210: 9
- 225: 14
- 240: 16
- 255: 12
- 270: 6
- 285: 1
- 300: 2
- 315: 7
- 330: 15
- 345: 20

O=[N+]([O-])/C=C/Br

O1-N2-C4-C5 angle (degrees): energy (kJ/mol)
- 0: 0
- 15: 1
- 30: 4
- 45: 10
- 60: 16
- 75: 21
- 90: 24
- 105: 22
- 120: 16
- 135: 9
- 150: 4
- 165: 1
- 180: 0
- 195: 1
- 210: 4
- 225: 9
- 240: 16
- 255: 22
- 270: 24
- 285: 21
- 300: 16
- 315: 10
- 330: 4
- 345: 1

CC(=O)NN1CCCO1

C2-N4-N5-C6 angle (degrees): energy (kJ/mol)
- 0: 50
- 15: 42
- 30: 34
- 45: 29
- 60: 26
- 75: 26
- 90: 19
- 105: 13
- 120: 9
- 135: 5
- 150: 1
- 165: 0
- 180: 3
- 195: 0
- 210: 1
- 225: 5
- 240: 9
- 255: 13
- 270: 19
- 285: 26
- 300: 26
- 315: 29
- 330: 34
- 345: 42